**Conformers (computed, isolated molecules, atoms numbered as in the SMILES, hydrogens last, ±0.1 kcal/mol)**

O=S(=O)(NC1CCCC1)[C@@H]1CNC[C@@H]2NCCCN[C@@H]2SC1

conformer: shape, energy above the lowest (kcal/mol)
1: O1-S2-N4-C5 -10°; S2-N4-C5-C6 -72°; O1-S2-C10-C11 -67°; hydrogen bond N12-H···O3 2.29 Å, 0.00
2: O1-S2-N4-C5 -144°; S2-N4-C5-C6 -70°; O1-S2-C10-C11 75°, 1.10
3: O1-S2-N4-C5 -142°; S2-N4-C5-C6 -73°; O1-S2-C10-C11 74°, 1.10
4: O1-S2-N4-C5 -138°; S2-N4-C5-C6 83°; O1-S2-C10-C11 -170°, 1.76
5: O1-S2-N4-C5 -152°; S2-N4-C5-C6 -163°; O1-S2-C10-C11 77°, 1.99

O=S(=O)(NC1CCCC1)[C@@H]1CNC[C@H]2NCCCN[C@@H]2SC1

1: O1-S2-N4-C5 -7°; S2-N4-C5-C6 -160°; O1-S2-C10-C11 57°, 0.00
2: O1-S2-N4-C5 -16°; S2-N4-C5-C6 -73°; O1-S2-C10-C11 -54°, 0.09
3: O1-S2-N4-C5 -16°; S2-N4-C5-C6 -161°; O1-S2-C10-C11 -55°, 0.56
4: O1-S2-N4-C5 135°; S2-N4-C5-C6 -73°; O1-S2-C10-C11 -61°, 0.82
5: O1-S2-N4-C5 -144°; S2-N4-C5-C6 78°; O1-S2-C10-C11 -49°, 2.24

CS[C@@H]1C[C@@H]2CC[C@@]2(NN)C1

1: C1-S2-C3-C4 -60°; C7-C8-N9-N10 80°; C8-N9-N10-H24 90°, 0.00
2: C1-S2-C3-C4 -170°; C7-C8-N9-N10 81°; C8-N9-N10-H24 -153°, 0.16
3: C1-S2-C3-C4 -171°; C7-C8-N9-N10 80°; C8-N9-N10-H24 32°, 0.31
4: C1-S2-C3-C4 65°; C7-C8-N9-N10 84°; C8-N9-N10-H24 28°, 1.42

CS[C@@H]1C[C@@H]2CC[C@]2(NN)C1

1: C1-S2-C3-C4 -172°; C7-C8-N9-N10 -59°; C8-N9-N10-H24 -87°, 0.00
2: C1-S2-C3-C4 -65°; C7-C8-N9-N10 -59°; C8-N9-N10-H24 29°, 0.08
3: C1-S2-C3-C4 -172°; C7-C8-N9-N10 47°; C8-N9-N10-H24 -33°, 0.60
4: C1-S2-C3-C4 68°; C7-C8-N9-N10 -65°; C8-N9-N10-H24 -157°, 1.11
5: C1-S2-C3-C4 -178°; C7-C8-N9-N10 159°; C8-N9-N10-H24 -30°, 1.50

CS[C@@H]1C[C@H]2CC[C@]2(NN)C1

1: C1-S2-C3-C4 -72°; C7-C8-N9-N10 -72°; C8-N9-N10-H24 30°, 0.00
2: C1-S2-C3-C4 -179°; C7-C8-N9-N10 -73°; C8-N9-N10-H24 29°, 0.63
3: C1-S2-C3-C4 58°; C7-C8-N9-N10 -73°; C8-N9-N10-H24 -86°, 0.91
4: C1-S2-C3-C4 58°; C7-C8-N9-N10 -82°; C8-N9-N10-H24 -30°, 1.25
5: C1-S2-C3-C4 -71°; C7-C8-N9-N10 -79°; C8-N9-N10-H24 155°, 1.37

OCC[C@@]12CCCC[C@@H]1CC2

1: H12-O1-C2-C3 179°; O1-C2-C3-C4 174°; C2-C3-C4-C5 69°; C3 on C4 axial; C11 on C4 axial; C10 on C9 axial, 0.00
2: H12-O1-C2-C3 60°; O1-C2-C3-C4 173°; C2-C3-C4-C5 69°; C3 on C4 axial; C11 on C4 axial; C10 on C9 axial, 0.07
3: H12-O1-C2-C3 178°; O1-C2-C3-C4 58°; C2-C3-C4-C5 58°; C3 on C4 axial; C11 on C4 axial; C10 on C9 axial, 0.14
4: H12-O1-C2-C3 -178°; O1-C2-C3-C4 -174°; C2-C3-C4-C5 -61°, 0.26
5: H12-O1-C2-C3 57°; O1-C2-C3-C4 -177°; C2-C3-C4-C5 -61°, 0.26